# Calculated heats of reaction (isolated molecules, 298.15 K, from a machine-learned potential, ±0.04 eV)

reaction: type | ΔH (eV)
C=CC(OC=Cc1ccco1)N(C)C + nitric acid (O[N+](=O)[O-]) = C=CC(OC=Cc1ccc([N+](=O)[O-])o1)N(C)C + water (O): nitration of the aromatic ring with nitric acid | -1.193
C=CC(OC=Cc1ccco1)N(C)C + 1,3-butadiene (C=CC=C) = C=CC(OC1CC=CCC1c1ccco1)N(C)C: Diels-Alder reaction with 1,3-butadiene | -1.483
COc1cccc(Sc2cscn2)c1N(C)C + chlorine (ClCl) = COc1cccc(Sc2cscn2)c1N(C)CCl + hydrogen chloride (Cl): chlorination of a saturated carbon | -1.420
COc1cccc(Sc2cscn2)c1N(C)C + chlorine (ClCl) = CN(C)c1c(OCCl)cccc1Sc1cscn1 + hydrogen chloride (Cl): chlorination of a saturated carbon | -1.236